Computed positions (Å), a relaxed molecule. Atoms in no particular order

C1: at (1.360, 1.923, -1.385)
H2: at (1.148, -0.892, 0.168)
H3: at (-1.300, 1.410, -1.422)
H4: at (-0.648, -2.177, 3.813)
F5: at (2.505, 1.874, -2.037)
C6: at (-0.574, 0.701, -1.056)
H7: at (0.076, -2.191, -0.337)
H8: at (-2.153, -0.912, 1.028)
C9: at (-0.861, -0.282, -0.207)
O10: at (-2.152, -0.444, 0.185)
F11: at (1.617, 2.112, -0.090)
C12: at (-0.119, -1.653, 1.673)
C13: at (0.143, -1.292, 0.280)
F14: at (0.674, 2.986, -1.807)
C15: at (-0.419, -1.929, 2.807)
O16: at (0.705, 0.767, -1.612)

Bonds of each atom but hydrogen, with their lengths:
C1: F5 1.319, F11 1.334, F14 1.334, O16 1.348
F5: C1 1.319
C6: H3 1.079, C9 1.330, O16 1.396
C9: C6 1.330, O10 1.359, C13 1.505
O10: H8 0.964, C9 1.359
F11: C1 1.334
C12: C13 1.463, C15 1.205
C13: H2 1.087, H7 1.092, C9 1.505, C12 1.463
F14: C1 1.334
C15: H4 1.061, C12 1.205
O16: C1 1.348, C6 1.396

Double bond: C6=C9
Triple bond: C12#C15

C9=C6 E: O10 and O16 on opposite sides

SMILES: C#CC/C(O)=C\OC(F)(F)F

Atoms in the order of the SMILES: C15, C12, C13, C9, O10, C6, O16, C1, F14, F11, F5